**Geometry (calculated, gas phase, Å, at the energy minimum)**

O=C(Cn1ccnc1)[C@@H]1Cc2nccnc2[C@H]2CCCC[C@H]2S1, C17H20N4OS:

Rotational constants (GHz): 0.347, 0.190, 0.153

43
O=C(Cn1ccnc1)[C@@H]1Cc2nccnc2[C@H]2CCCC[C@H]2S1 C17H20N4OS
H 2.617 -0.808 1.726
N 3.539 -0.423 -0.793
C 0.986 1.814 3.027
C -2.235 -1.317 0.141
H -3.974 0.782 -4.328
C 0.441 0.397 2.938
S -0.501 0.673 0.359
H -3.235 2.171 -0.467
H -3.625 0.106 0.909
C 2.294 -0.664 -0.366
H 3.163 -1.503 -3.939
H 0.400 2.476 2.382
C 0.582 -0.204 1.539
H -4.360 -1.299 0.138
H -4.179 -1.334 -2.572
H 1.003 -0.242 3.627
C -1.044 -0.772 -0.621
H 2.844 2.843 2.619
C 2.597 1.265 1.182
C 0.029 -1.836 -0.806
C 3.857 -0.743 -2.043
H -0.300 -2.512 -1.595
N 1.701 -1.599 -2.487
H 3.034 1.232 3.288
H 0.881 2.190 4.046
N -3.542 1.916 -2.562
C -3.843 0.771 -3.261
C 2.925 -1.290 -2.906
H 3.641 1.256 0.882
H 4.875 -0.551 -2.357
C -3.562 -0.564 0.052
C -3.951 -0.296 -2.411
O -2.152 -2.277 0.874
H -0.607 0.354 3.236
H 0.209 -1.224 1.592
H 2.064 1.904 0.472
N -3.718 0.209 -1.153
C 2.443 1.830 2.588
C -3.467 1.538 -1.307
C 2.038 -0.163 1.052
H 0.102 -2.432 0.102
H -1.350 -0.354 -1.580
C 1.380 -1.322 -1.218

C#C[C@@H](OC)[C@H](C#CC#CNO)[C@H]1C[C@@H](CO)C1, C14H17NO3:

Rotational constants (GHz): 0.454, 0.239, 0.166

35
C#C[C@@H](OC)[C@H](C#CC#CNO)[C@H]1C[C@@H](CO)C1 C14H17NO3
H -0.380 -4.119 0.638
C -0.303 -0.671 -1.284
C -0.866 1.907 -1.388
H 0.637 -4.890 -0.601
C -1.013 3.345 0.806
C 2.900 0.332 0.961
H -3.988 -2.898 -2.727
O 0.111 -2.993 -1.030
O 5.220 0.227 3.418
H -0.035 -0.771 -2.339
H 0.204 2.025 -1.225
H -1.132 -1.950 0.234
C -2.113 -2.348 -1.575
O 0.352 3.074 1.080
C -1.658 2.351 -0.136
H 4.737 2.030 2.796
H -1.142 2.351 -2.342
H -2.650 2.718 -0.404
C -0.885 -2.019 -0.834
H -2.205 0.212 -1.723
C -0.213 -4.235 -0.437
H -1.591 3.391 1.736
H -1.023 4.340 0.361
H -1.104 -4.671 -0.893
C 0.901 -0.381 -0.507
C 1.840 -0.058 0.187
C -1.736 0.869 0.306
C 3.812 0.712 1.662
C -1.326 0.456 -1.127
C -3.110 -2.641 -2.187
N 4.895 1.134 2.355
H -2.691 0.507 0.680
H 0.439 2.163 1.370
H -0.956 0.613 1.027
H 6.074 -0.115 3.140

CN(C)[C@@H]1CCC[C@H]1C(=O)N=[N+]=[N-], C8H14N4O:

Rotational constants (GHz): 1.279, 0.536, 0.420

27
CN(C)[C@@H]1CCC[C@H]1C(=O)N=[N+]=[N-] C8H14N4O
C -1.872 -0.683 1.464
H 2.699 -0.502 1.541
H -2.587 -1.367 1.918
H -0.439 -2.234 1.012
H -2.440 -1.346 -0.510
N -1.065 1.831 -2.250
N -1.309 4.140 -2.740
H 3.283 -1.687 0.357
H -2.974 0.294 -0.169
N 1.452 -0.838 -0.155
H 0.512 0.646 1.017
H -0.590 -0.435 -1.527
H 2.416 1.044 -0.411
H 1.955 -2.112 1.434
O -0.851 2.417 -0.016
H -1.898 0.255 2.022
C 0.260 -0.275 0.466
C 2.393 -1.305 0.852
H 1.444 0.484 -1.789
H 2.992 -0.280 -1.446
C -0.890 1.553 -0.859
C -0.812 0.078 -0.594
C -2.165 -0.417 -0.011
H 0.019 -1.254 2.413
N -1.190 3.058 -2.463
C -0.450 -1.225 1.432
C 2.107 0.158 -0.989

COC(=O)c1[nH]cc(/C=N/c2ccc3cncnc3c2)c1C(F)F, C16H12F2N4O2:

Rotational constants (GHz): 0.699, 0.087, 0.080

36
COC(=O)c1[nH]cc(/C=N/c2ccc3cncnc3c2)c1C(F)F C16H12F2N4O2
C 3.462 0.597 2.382
C -2.603 -0.406 -2.509
C 2.024 -0.890 1.141
F -2.674 0.951 0.706
F -1.560 2.297 -0.596
H 5.205 -0.977 4.827
H 2.215 1.214 0.741
N -1.821 -1.456 -2.908
O -4.099 -0.796 -4.272
C 3.384 -1.785 2.932
C 2.481 -1.983 1.926
C -0.760 -1.593 -2.084
C 0.107 -0.404 -0.031
C -5.681 1.200 -3.633
N 1.111 -1.183 0.115
C -0.841 -0.609 -1.113
H -0.080 0.427 0.651
C 4.836 -0.187 4.181
H -6.121 2.075 -3.169
H 2.086 -2.965 1.708
H 3.724 -2.612 3.542
C 4.822 1.987 3.555
C -2.501 1.309 -0.599
H -2.048 -2.017 -3.712
H 5.214 2.981 3.724
C 2.515 0.378 1.357
H -3.432 1.725 -0.967
O -4.502 0.914 -2.865
H -6.365 0.357 -3.595
N 3.950 1.853 2.586
H -5.415 1.402 -4.667
C -2.016 0.146 -1.385
H -0.018 -2.358 -2.220
C -3.797 -0.131 -3.308
N 5.305 1.023 4.383
C 3.892 -0.487 3.177

O/N=C\c1cc2c(cn1)CNCC2, C9H11N3O:

Rotational constants (GHz): 2.431, 0.432, 0.372

24
O/N=C\c1cc2c(cn1)CNCC2 C9H11N3O
H -1.608 -2.531 0.395
N -1.291 4.104 -1.497
C -0.431 1.885 -0.755
C 0.736 1.145 -0.579
H 0.634 3.622 -1.527
H 2.483 -2.858 0.993
H 2.240 -1.342 -0.856
H 2.715 -0.352 0.520
H -2.555 2.804 -0.885
H -0.923 -1.940 1.912
C 1.647 -2.163 1.028
H 1.540 -1.816 2.067
O -2.576 3.730 -1.218
C -1.697 0.142 0.034
C -0.737 -2.042 0.832
H 0.357 -3.745 0.991
C 1.915 -0.975 0.119
C 0.674 -0.147 -0.071
C -0.584 -0.664 0.247
C -0.352 3.249 -1.280
H -2.688 -0.232 0.263
H 1.691 1.585 -0.836
N 0.448 -2.839 0.552
N -1.641 1.380 -0.451